Conformers, computed (gas phase, atoms numbered as in the SMILES, hydrogens last, from a machine-learned potential, ±0.1 kcal/mol)

**CC(=O)O[C@H]1C[C@H](N)OC1=O**

conformer,shape,relative energy (kcal/mol)
1,C1-C2-O4-C5 -176°; C2-O4-C5-C6 -67°; C6-C7-N8-H19 178°,0.00
2,C1-C2-O4-C5 173°; C2-O4-C5-C6 149°; C6-C7-N8-H19 -175°,0.79
3,C1-C2-O4-C5 178°; C2-O4-C5-C6 84°; C6-C7-N8-H19 -174°,0.83
4,C1-C2-O4-C5 -176°; C2-O4-C5-C6 -68°; C6-C7-N8-H19 67°,2.74

**CP(C)CC(=N)OC[C@H]1CO1**

conformer,shape,relative energy (kcal/mol)
1,C1-P2-C4-C5 54°; P2-C4-C5-N6 -90°; C4-C5-O7-C8 -174°; C5-O7-C8-C9 173°; O7-C8-C9-C10 -149°,0.00
2,C1-P2-C4-C5 -55°; P2-C4-C5-N6 88°; C4-C5-O7-C8 178°; C5-O7-C8-C9 -178°; O7-C8-C9-C10 -151°,0.42
3,C1-P2-C4-C5 -177°; P2-C4-C5-N6 -35°; C4-C5-O7-C8 179°; C5-O7-C8-C9 179°; O7-C8-C9-C10 -151°,1.18
4,C1-P2-C4-C5 -179°; P2-C4-C5-N6 -23°; C4-C5-O7-C8 179°; C5-O7-C8-C9 -79°; O7-C8-C9-C10 -145°,1.29
5,C1-P2-C4-C5 71°; P2-C4-C5-N6 45°; C4-C5-O7-C8 179°; C5-O7-C8-C9 -85°; O7-C8-C9-C10 105°,1.45

**CC(=O)NC(F)(F)c1ccsn1**

conformer,shape,relative energy (kcal/mol)
1,C1-C2-N4-C5 -1°; C2-N4-C5-F6 -59°; N4-C5-C8-C9 -178°,0.00
2,C1-C2-N4-C5 178°; C2-N4-C5-F6 -59°; N4-C5-C8-C9 179°,1.35
3,C1-C2-N4-C5 -170°; C2-N4-C5-F6 -76°; N4-C5-C8-C9 -136°,1.44
4,C1-C2-N4-C5 -12°; C2-N4-C5-F6 -178°; N4-C5-C8-C9 157°,3.13
5,C1-C2-N4-C5 166°; C2-N4-C5-F6 -70°; N4-C5-C8-C9 44°,3.75

**Cn1ncc(C(C)(C)CN)n1**

conformer,shape,relative energy (kcal/mol)
1,C4-C5-C6-C7 8°; C5-C6-C9-N10 -65°; C6-C9-N10-H24 -68°,0.00
2,C4-C5-C6-C7 -1°; C5-C6-C9-N10 178°; C6-C9-N10-H24 161°,0.89
3,C4-C5-C6-C7 -155°; C5-C6-C9-N10 -62°; C6-C9-N10-H24 67°,1.09

**N#CCCC[N+](=O)[O-]**

conformer,shape,relative energy (kcal/mol)
1,C2-C3-C4-C5 63°; C3-C4-C5-N6 66°; C4-C5-N6-O7 -95°,0.00
2,C2-C3-C4-C5 -177°; C3-C4-C5-N6 -60°; C4-C5-N6-O7 -66°,0.50
3,C2-C3-C4-C5 -60°; C3-C4-C5-N6 -177°; C4-C5-N6-O7 -89°,0.92
4,C2-C3-C4-C5 -180°; C3-C4-C5-N6 180°; C4-C5-N6-O7 -89°,1.67
5,C2-C3-C4-C5 -61°; C3-C4-C5-N6 80°; C4-C5-N6-O7 -142°,2.71

**N#CCc1nc[nH]c1C[C@H]1CCCC[C@H]2CC[C@H]3COCC[C@]231**

conformer,shape,relative energy (kcal/mol)
1,C2-C3-C4-N5 160°; N7-C8-C9-C10 56°; C8-C9-C10-C11 60°,0.00
2,C2-C3-C4-N5 -149°; N7-C8-C9-C10 57°; C8-C9-C10-C11 93°; hydrogen bond N7-H···O20 1.98 Å,1.39
3,C2-C3-C4-N5 -109°; N7-C8-C9-C10 -104°; C8-C9-C10-C11 64°,1.51
4,C2-C3-C4-N5 -138°; N7-C8-C9-C10 -123°; C8-C9-C10-C11 57°; C17 on C18 equatorial; C10 on C23 axial; C15 on C23 equatorial,3.59
5,C2-C3-C4-N5 -79°; N7-C8-C9-C10 75°; C8-C9-C10-C11 69°,3.97